Bond lengths and angles, computed (isolated molecules, atoms numbered as in the SMILES, hydrogens last)

C1CC[C@H]2C[C@@H](SC[C@H]3CN3)CC[C@@H]2C1:

| bond | length (Å) |
| --- | --- |
| C1-C2 | 1.525 |
| C2-C3 | 1.524 |
| C3-C4 | 1.525 |
| C4-C5 | 1.526 |
| C5-C6 | 1.524 |
| C6-S7 | 1.819 |
| S7-C8 | 1.806 |
| C8-C9 | 1.511 |
| C9-C10 | 1.475 |
| C10-N11 | 1.474 |
| C6-C12 | 1.524 |
| C12-C13 | 1.526 |
| C13-C14 | 1.524 |
| C14-C15 | 1.525 |
| C15-C1 | 1.525 |
| C14-C4 | 1.530 |
| N11-C9 | 1.464 |

| angle | value (degrees) |
| --- | --- |
| C2-C1-C15 | 111.0 |
| C1-C2-C3 | 111.0 |
| C2-C3-C4 | 111.6 |
| C3-C4-C5 | 111.5 |
| C3-C4-C14 | 110.8 |
| C5-C4-C14 | 111.1 |
| C4-C5-C6 | 111.7 |
| C5-C6-S7 | 108.4 |
| C5-C6-C12 | 110.7 |
| S7-C6-C12 | 112.1 |
| C6-S7-C8 | 100.6 |
| S7-C8-C9 | 115.5 |
| C8-C9-C10 | 123.3 |
| C8-C9-N11 | 120.3 |

C1CC[C@H]2C[C@]2(CC[C@@H]2CC[C@@H]3CCC[C@@H]3O2)NC1:

| bond | length (Å) |
| --- | --- |
| C1-C2 | 1.545 |
| C2-C3 | 1.541 |
| C3-C4 | 1.500 |
| C4-C5 | 1.510 |
| C5-C6 | 1.521 |
| C6-C7 | 1.521 |
| C7-C8 | 1.542 |
| C8-C9 | 1.516 |
| C9-C10 | 1.519 |
| C10-C11 | 1.525 |
| C11-C12 | 1.525 |
| C12-C13 | 1.541 |
| C13-C14 | 1.548 |
| C14-C15 | 1.538 |
| C15-C16 | 1.515 |
| C16-O17 | 1.424 |
| C6-N18 | 1.438 |
| N18-C19 | 1.478 |
| C19-C1 | 1.549 |
| C6-C4 | 1.487 |
| O17-C9 | 1.424 |
| C16-C12 | 1.527 |

| angle | value (degrees) |
| --- | --- |
| C2-C1-C19 | 118.6 |
| C1-C2-C3 | 116.8 |
| C2-C3-C4 | 104.0 |
| C3-C4-C5 | 138.1 |
| C3-C4-C6 | 117.8 |
| C5-C4-C6 | 61.0 |
| C4-C5-C6 | 58.8 |
| C5-C6-C7 | 111.6 |
| C5-C6-N18 | 125.1 |
| C5-C6-C4 | 60.2 |
| C7-C6-N18 | 116.2 |
| C7-C6-C4 | 120.5 |
| N18-C6-C4 | 111.9 |
| C6-C7-C8 | 111.5 |

C1CC[C@H]2C[C@@]2(CC[C@H]2CC[C@H]3CCC[C@H]3O2)NC1:

| bond | length (Å) |
| --- | --- |
| C1-C2 | 1.527 |
| C2-C3 | 1.530 |
| C3-C4 | 1.509 |
| C4-C5 | 1.508 |
| C5-C6 | 1.507 |
| C6-C7 | 1.517 |
| C7-C8 | 1.526 |
| C8-C9 | 1.515 |
| C9-C10 | 1.541 |
| C10-C11 | 1.525 |
| C11-C12 | 1.525 |
| C12-C13 | 1.537 |
| C13-C14 | 1.528 |
| C14-C15 | 1.527 |
| C15-C16 | 1.527 |
| C16-O17 | 1.421 |
| C6-N18 | 1.441 |
| N18-C19 | 1.463 |
| C19-C1 | 1.523 |
| C6-C4 | 1.501 |
| O17-C9 | 1.421 |
| C16-C12 | 1.558 |

| angle | value (degrees) |
| --- | --- |
| C2-C1-C19 | 115.5 |
| C1-C2-C3 | 113.7 |
| C2-C3-C4 | 112.6 |
| C3-C4-C5 | 121.1 |
| C3-C4-C6 | 120.3 |
| C5-C4-C6 | 60.1 |
| C4-C5-C6 | 59.7 |
| C5-C6-C7 | 117.6 |
| C5-C6-N18 | 116.0 |
| C5-C6-C4 | 60.2 |
| C7-C6-N18 | 118.2 |
| C7-C6-C4 | 117.1 |
| N18-C6-C4 | 114.8 |
| C6-C7-C8 | 114.1 |